# Vibrations (computed, gas phase, harmonic)

## COC[C@@H]1O[C@H]1SC, C5H10O2S

Harmonic vibrations (cm^-1): 51, 69, 91, 143, 158, 170, 231, 264, 369, 401, 428, 554, 732, 750, 842, 914, 952, 980, 987, 1011, 1070, 1136, 1136, 1183, 1188, 1230, 1264, 1296, 1329, 1357, 1386, 1472, 1478, 1480, 1491, 1492, 1503, 1517, 3000, 3011, 3050, 3082, 3093, 3124, 3141, 3143, 3146, 3154
Zero-point energy: 4.033 eV
Entropy at 298.15 K (vibrations below 60 cm^-1 counted as 60): 412.2 J/(mol K)
Rotational constants (GHz): 5.574, 0.720, 0.678

## COC(=O)N(C(N)=O)C(=O)O, C4H6N2O5

Harmonic vibrations (cm^-1): 53, 83, 100, 107, 151, 158, 262, 301, 354, 429, 436, 445, 471, 487, 630, 648, 735, 759, 778, 794, 846, 891, 993, 1097, 1146, 1167, 1187, 1227, 1257, 1338, 1419, 1484, 1500, 1505, 1524, 1609, 1740, 1798, 1878, 3075, 3162, 3197, 3230, 3570, 3723
Zero-point energy: 3.332 eV
Entropy at 298.15 K (vibrations below 60 cm^-1 counted as 60): 427.5 J/(mol K)
Rotational constants (GHz): 1.596, 1.028, 0.676

## C#CC[C@@H]1NC(=O)[C@H]1B(O)O, C6H8BNO3

Harmonic vibrations (cm^-1): 52, 59, 90, 104, 122, 182, 249, 335, 346, 381, 408, 470, 491, 555, 598, 638, 650, 659, 664, 719, 742, 860, 871, 949, 980, 1015, 1033, 1058, 1086, 1109, 1161, 1177, 1208, 1251, 1281, 1331, 1385, 1393, 1419, 1452, 1473, 1826, 2176, 3046, 3068, 3076, 3098, 3462, 3616, 3742, 3848
Zero-point energy: 3.903 eV
Entropy at 298.15 K (vibrations below 60 cm^-1 counted as 60): 437.9 J/(mol K)
Rotational constants (GHz): 1.934, 0.668, 0.526

## Cc1nnco1, C3H4N2O

Harmonic vibrations (cm^-1): 130, 258, 343, 652, 680, 688, 854, 948, 966, 994, 1049, 1076, 1134, 1246, 1344, 1425, 1489, 1493, 1564, 1637, 3064, 3136, 3174, 3300
Zero-point energy: 2.024 eV
Entropy at 298.15 K (vibrations below 60 cm^-1 counted as 60): 303.1 J/(mol K)
Rotational constants (GHz): 9.691, 3.760, 2.756